Calculated bonds broken and formed (gas phase, 298.15 K, bond dissociation enthalpies in kcal/mol, from a machine-learned potential, ±0.6 kcal/mol):

CC(C)(C)C1CCCC1[N+](=O)[O-] + hydrogen bromide, Br → bromomethane, CBr + CC(C)C1CCCC1[N+](=O)[O-]: ΔH 6.4 kcal/mol
  broken: C-C in CC(C)(C)C1CCCC1[N+](=O)[O-] 86.9, Br-H in hydrogen bromide, Br 87.2
  formed: C-Br in bromomethane, CBr 70.2, C-H in CC(C)C1CCCC1[N+](=O)[O-] 97.5